## Computed deprotonation enthalpies (isolated molecules, 298.15 K, ±0.02 eV)

### O=C1OC(C(F)(F)F)CC1Cl

ion formed	atom	deprotonation enthalpy (eV)
O=C1OC(C(F)(F)F)C[C-]1Cl	C	15.138

### C#Cc1cc2ccc(C3CC3)cc2o1

ion formed	atom	deprotonation enthalpy (eV)
[C-]#Cc1cc2ccc(C3CC3)cc2o1	C	15.750

### CC(=O)CC1CCC=C1C=O

ion formed	atom	deprotonation enthalpy (eV)
CC(=O)[CH-]C1CCC=C1C=O	C	15.546
[CH2-]C(=O)CC1CCC=C1C=O	C	15.708

### CC(=O)c1cocc1C(C)=O

ion formed	atom	deprotonation enthalpy (eV)
[CH2-]C(=O)c1cocc1C(C)=O	C	15.330

### CC(C)CC=CS

ion formed	atom	deprotonation enthalpy (eV)
CC(C)CC=C[S-]	S	14.876

### C1=NNCC1

ion formed	atom	deprotonation enthalpy (eV)
C1=N[N-]CC1	N	16.280

### C#CCC1CCN=N1

ion formed	atom	deprotonation enthalpy (eV)
[C-]#CCC1CCN=N1	C	16.209

### Oc1cnc(O)cn1

ion formed	atom	deprotonation enthalpy (eV)
[O-]c1cnc(O)cn1	O	14.873